**Conformers of CCOCOCC(F)(F)F (computed, isolated molecules, atoms numbered as in the SMILES, hydrogens last, from a machine-learned potential, ±0.1 kcal/mol)**

conformer	shape	energy above the lowest (kcal/mol)
1	C1-C2-O3-C4 178°; C2-O3-C4-O5 68°; O3-C4-O5-C6 64°; C4-O5-C6-C7 -176°; O5-C6-C7-F8 -60°	0.00
2	C1-C2-O3-C4 173°; C2-O3-C4-O5 67°; O3-C4-O5-C6 67°; C4-O5-C6-C7 96°; O5-C6-C7-F8 -62°	0.04
3	C1-C2-O3-C4 174°; C2-O3-C4-O5 -71°; O3-C4-O5-C6 -65°; C4-O5-C6-C7 138°; O5-C6-C7-F8 -63°	0.20
4	C1-C2-O3-C4 95°; C2-O3-C4-O5 -71°; O3-C4-O5-C6 -66°; C4-O5-C6-C7 177°; O5-C6-C7-F8 60°	0.92
5	C1-C2-O3-C4 -81°; C2-O3-C4-O5 -70°; O3-C4-O5-C6 -66°; C4-O5-C6-C7 -98°; O5-C6-C7-F8 62°	1.01